A relaxed molecule: calculated positions (Å); atoms in the order of the SMILES, hydrogens last

Positions:
C1 1.476 -0.768 1.191
O2 0.127 -0.542 0.787
C3 -0.183 0.653 0.237
C4 0.574 1.873 0.648
Br5 0.270 2.279 2.531
N6 -1.136 0.782 -0.588
C7 -1.757 -0.440 -1.039
C8 -0.860 -1.276 -1.923
O9 0.313 -1.075 -2.108
H10 1.498 -1.780 1.579
H11 1.777 -0.076 1.976
H12 2.140 -0.694 0.332
H13 1.647 1.764 0.535
H14 0.207 2.716 0.080
H15 -2.069 -1.094 -0.216
H16 -2.653 -0.202 -1.614
H17 -1.372 -2.124 -2.411

Bonds of each atom but hydrogen, with their lengths:
C1: O2 1.426, H10 1.084, H11 1.089, H12 1.088
O2: C1 1.426, C3 1.352
C3: O2 1.352, C4 1.493, N6 1.267
C4: C3 1.493, Br5 1.950, H13 1.084, H14 1.081
Br5: C4 1.950
N6: C3 1.267, C7 1.443
C7: N6 1.443, C8 1.512, H15 1.097, H16 1.091
C8: C7 1.512, O9 1.204, H17 1.104
O9: C8 1.204

Double bonds: C3=N6, C8=O9

C3=N6 Z: O2 and C7 on the same side

SMILES: CO/C(CBr)=N\CC=O